Conformers of CC(C)(C)c1cc2ccc(C3CC3)cc2o1 (calculated, gas phase, atoms numbered as in the SMILES, hydrogens last, ±0.004 eV)

| conformer | shape | energy above the lowest (eV) |
| --- | --- | --- |
| 1 | C1-C2-C5-C6 0°; C9-C10-C11-C12 -145° | 0.000 |
| 2 | C1-C2-C5-C6 -121°; C9-C10-C11-C12 -37° | 0.001 |
| 3 | C1-C2-C5-C6 0°; C9-C10-C11-C12 57° | 0.032 |